## Electron affinities of radicals, computed (gas phase, 298.15 K, ±2 kJ/mol)

radical: anion | electron affinity (kJ/mol)
Fc1ccc([S])nc1: Fc1ccc([S-])nc1 | 258.5
C1=NC2=C(CSCC2)[N]1: c1nc2c([n-]1)CSCC2 | 250.8
[O]C=CC1CCC1: [O-]C=CC1CCC1 | 173.8
CC1[CH]C(=O)N(C=O)CC1: CC1[CH-]C(=O)N(C=O)CC1 | 210.3
C[C](C)C(=O)CC(=O)CCl: C[C-](C)C(=O)CC(=O)CCl | 200.3
CC(C)C(=O)[CH]C(=O)CCl: CC(C)C(=O)[CH-]C(=O)CCl | 307.5
CC(C)C(=O)CC(=O)[CH]Cl: CC(C)C(=O)CC(=O)[CH-]Cl | 236.9
CC1CCC[N]C1C(C)(C)C: CC1CCC[N-]C1C(C)(C)C | 96.5